Bond lengths and angles (computed, gas phase, atoms numbered as in the SMILES, hydrogens last):

CC(=O)NCC(=O)OCBr:

bond: length (Å)
- C1-C2: 1.507
- C2=O3: 1.219
- C2-N4: 1.357
- N4-C5: 1.435
- C5-C6: 1.501
- C6=O7: 1.200
- C6-O8: 1.352
- O8-C9: 1.404
- C9-Br10: 1.939

angle: value (degrees)
- C1-C2-O3: 122.7
- C1-C2-N4: 115.8
- O3-C2-N4: 121.4
- C2-N4-C5: 120.3
- N4-C5-C6: 109.0
- C5-C6-O7: 125.5
- C5-C6-O8: 110.5
- O7-C6-O8: 124.1
- C6-O8-C9: 115.5
- O8-C9-Br10: 111.3

CC(=O)N[C@@H]1C=C[C@H](C#N)C=C1:

bond: length (Å)
- C1-C2: 1.507
- C2=O3: 1.218
- C2-N4: 1.365
- N4-C5: 1.457
- C5-C6: 1.496
- C6=C7: 1.331
- C7-C8: 1.505
- C8-C9: 1.472
- C9#N10: 1.156
- C8-C11: 1.506
- C11=C12: 1.330
- C12-C5: 1.500

angle: value (degrees)
- C1-C2-O3: 122.4
- C1-C2-N4: 115.5
- O3-C2-N4: 122.1
- C2-N4-C5: 120.9
- N4-C5-C6: 109.4
- N4-C5-C12: 110.6
- C6-C5-C12: 112.8
- C5-C6-C7: 123.9
- C6-C7-C8: 123.0
- C7-C8-C9: 110.0
- C7-C8-C11: 113.3
- C9-C8-C11: 110.2
- C8-C9-N10: 179.7
- C8-C11-C12: 122.9

c1cc(N[C@H]2C[C@H]2Oc2ncco2)ncn1:

bond: length (Å)
- C1:C2: 1.379
- C2:C3: 1.403
- C3-N4: 1.363
- N4-C5: 1.417
- C5-C6: 1.514
- C6-C7: 1.485
- C7-O8: 1.409
- O8-C9: 1.326
- C9:N10: 1.290
- N10:C11: 1.400
- C11:C12: 1.345
- C12:O13: 1.381
- C3:N14: 1.339
- N14:C15: 1.329
- C15:N16: 1.331
- N16:C1: 1.340
- C7-C5: 1.498
- O13:C9: 1.336

angle: value (degrees)
- C2-C1-N16: 123.5
- C1-C2-C3: 116.5
- C2-C3-N4: 123.1
- C2-C3-N14: 121.1
- N4-C3-N14: 115.8
- C3-N4-C5: 122.5
- N4-C5-C6: 118.8
- N4-C5-C7: 117.7
- C6-C5-C7: 59.1
- C5-C6-C7: 59.9
- C6-C7-O8: 114.9
- C6-C7-C5: 61.0
- O8-C7-C5: 119.5
- C7-O8-C9: 114.6